Geometry, computed (gas phase, Å, at the energy minimum)

21
C6H11BO2S
B 2.617 0.607 1.039
H -1.492 -0.594 1.539
S -1.519 0.670 -1.955
C 1.288 -0.064 1.469
H 0.701 -0.373 -0.654
C -1.969 0.118 -0.355
H 1.879 -2.066 0.709
H 4.093 0.582 -0.213
O 3.301 0.078 -0.014
C -1.104 -0.342 0.557
H -2.956 0.729 -3.825
H -3.285 -0.712 -2.845
H -3.888 0.884 -2.328
O 3.145 1.714 1.649
H 2.609 2.035 2.373
C 1.067 -1.531 1.178
H 0.776 0.310 2.347
H -3.019 0.220 -0.108
H 0.487 -2.094 1.895
C -3.072 0.353 -2.812
C 0.339 -0.524 0.353
SMILES: CS/C=C\[C@@H]1C[C@H]1B(O)O